Relaxed molecules, calculated positions (Å). Atoms in the order of the SMILES, hydrogens last

# O=C(O)CCC(=O)/N=C/c1ccc(Cl)cc1

26
O=C(O)CCC(=O)/N=C/c1ccc(Cl)cc1
O -0.76 -1.86 2.27
C -0.74 -3.05 2.11
O -1.37 -3.91 2.94
C -0.02 -3.77 1.00
C 0.67 -2.78 0.09
C -0.34 -1.87 -0.58
O -1.46 -2.22 -0.85
N 0.17 -0.60 -0.92
C -0.41 0.41 -0.40
C -0.01 1.78 -0.71
C 0.99 2.05 -1.65
C 1.36 3.36 -1.92
C 0.72 4.40 -1.25
Cl 1.18 6.03 -1.59
C -0.28 4.15 -0.32
C -0.64 2.84 -0.05
H -1.80 -3.37 3.61
H -0.76 -4.35 0.45
H 0.68 -4.47 1.44
H 1.39 -2.17 0.63
H 1.21 -3.30 -0.70
H -1.23 0.28 0.31
H 1.48 1.23 -2.15
H 2.13 3.58 -2.64
H -0.76 4.98 0.19
H -1.41 2.63 0.67

Angles: O1–C2–O3 123°, O1–C2–C4 125°, O3–C2–C4 112°, C2–C4–C5 110°, C4–C5–C6 111°, C5–C6–O7 123°, C5–C6–N8 114°, O7–C6–N8 123°, C6–N8–C9 117°, N8–C9–C10 122°, C9–C10–C11 121°, C9–C10–C16 119°, C11–C10–C16 120°, C10–C11–C12 120°, C11–C12–C13 119°, C12–C13–Cl14 119°, C12–C13–C15 121°, Cl14–C13–C15 120°, C13–C15–C16 119°, C10–C16–C15 121°

# N#C[C@@](O)(Br)C[N+](=O)[O-]

12
N#C[C@@](O)(Br)C[N+](=O)[O-]
N -2.55 -1.85 0.44
C -1.81 -1.02 0.12
C -0.80 -0.01 -0.25
O -0.72 0.04 -1.61
Br -1.43 1.70 0.53
C 0.50 -0.38 0.46
N 1.55 0.66 0.25
O 2.24 0.96 1.20
O 1.67 1.12 -0.89
H 0.08 0.56 -1.81
H 0.37 -0.48 1.53
H 0.90 -1.30 0.03

Angles: N1–C2–C3 176°, C2–C3–O4 108°, C2–C3–Br5 106°, C2–C3–C6 107°, O4–C3–Br5 112°, O4–C3–C6 115°, Br5–C3–C6 107°, C3–C6–N7 111°, C6–N7–O8 118°, C6–N7–O9 117°, O8–N7–O9 125°

# N#C[C@@](N)(O)Cc1ccc(Cl)cc1

22
N#C[C@@](N)(O)Cc1ccc(Cl)cc1
N 2.21 -1.71 -1.61
C 1.14 -1.81 -1.17
C -0.23 -1.90 -0.59
N -0.92 -2.96 -1.25
O -0.12 -2.17 0.80
C -0.97 -0.58 -0.84
C -0.37 0.59 -0.12
C 0.67 1.33 -0.70
C 1.26 2.38 -0.02
C 0.82 2.70 1.25
Cl 1.56 4.01 2.10
C -0.21 1.99 1.85
C -0.80 0.94 1.16
H -0.43 -3.84 -1.10
H -1.84 -3.05 -0.85
H 0.28 -1.40 1.23
H -1.00 -0.41 -1.92
H -2.00 -0.74 -0.51
H 1.02 1.07 -1.70
H 2.07 2.94 -0.48
H -0.54 2.26 2.84
H -1.60 0.38 1.62

Angles: N1–C2–C3 178°, C2–C3–N4 108°, C2–C3–O5 109°, C2–C3–C6 109°, N4–C3–O5 110°, N4–C3–C6 109°, O5–C3–C6 111°, C3–C6–C7 114°, C6–C7–C8 121°, C6–C7–C13 121°, C8–C7–C13 118°, C7–C8–C9 121°, C8–C9–C10 119°, C9–C10–Cl11 119°, C9–C10–C12 121°, Cl11–C10–C12 120°, C10–C12–C13 119°, C7–C13–C12 121°

# CCC/C(=N/CC(N)=O)OC

25
CCC/C(=N/CC(N)=O)OC
C 0.59 0.26 3.36
C 0.39 0.50 1.87
C 0.05 -0.78 1.14
C -0.18 -0.60 -0.33
N -0.05 0.53 -0.89
C -0.28 0.61 -2.32
C -0.05 2.00 -2.87
N 0.31 2.93 -1.95
O -0.18 2.24 -4.06
O -0.52 -1.68 -1.08
C -0.68 -2.95 -0.46
H -0.31 -0.15 3.82
H 1.40 -0.45 3.54
H 0.84 1.18 3.88
H 1.29 0.93 1.43
H -0.40 1.23 1.71
H -0.85 -1.23 1.58
H 0.84 -1.52 1.28
H -1.31 0.33 -2.57
H 0.37 -0.07 -2.87
H 0.40 2.65 -0.99
H 0.48 3.87 -2.26
H 0.24 -3.27 0.03
H -0.92 -3.64 -1.26
H -1.50 -2.94 0.26

Angles: C1–C2–C3 112°, C2–C3–C4 114°, C3–C4–N5 122°, C3–C4–O10 119°, N5–C4–O10 119°, C4–N5–C6 118°, N5–C6–C7 113°, C6–C7–N8 115°, C6–C7–O9 121°, N8–C7–O9 124°, C4–O10–C11 120°

# NC(=O)C=C=CCc1ccc(Cl)cc1

24
NC(=O)C=C=CCc1ccc(Cl)cc1
N -1.34 -0.82 -2.53
C -0.83 -2.02 -2.93
O -0.96 -2.46 -4.06
C -0.07 -2.79 -1.89
C 0.08 -2.37 -0.66
C 0.22 -1.87 0.54
C 1.33 -0.91 0.92
C 0.78 0.48 1.11
C 0.52 1.28 0.00
C -0.03 2.55 0.15
C -0.32 3.01 1.43
Cl -1.01 4.59 1.62
C -0.08 2.23 2.54
C 0.47 0.97 2.38
H -1.38 -0.58 -1.56
H -1.97 -0.37 -3.16
H 0.35 -3.72 -2.24
H -0.52 -2.11 1.29
H 2.08 -0.91 0.14
H 1.80 -1.26 1.84
H 0.75 0.92 -0.99
H -0.22 3.18 -0.71
H -0.31 2.61 3.53
H 0.67 0.36 3.25

Angles: N1–C2–O3 123°, N1–C2–C4 116°, O3–C2–C4 121°, C2–C4–C5 123°, C4–C5–C6 176°, C5–C6–C7 123°, C6–C7–C8 110°, C7–C8–C9 120°, C7–C8–C14 121°, C9–C8–C14 119°, C8–C9–C10 121°, C9–C10–C11 119°, C10–C11–Cl12 119°, C10–C11–C13 121°, Cl12–C11–C13 120°, C11–C13–C14 119°, C8–C14–C13 121°

# CC(=S)c1ccc([N+](=O)[O-])cc1

19
CC(=S)c1ccc([N+](=O)[O-])cc1
C -2.47 0.46 -1.88
C -1.06 -0.03 -2.02
S -0.50 -0.51 -3.47
C -0.23 -0.07 -0.79
C 1.15 -0.31 -0.86
C 1.92 -0.35 0.28
C 1.31 -0.15 1.51
N 2.13 -0.18 2.73
O 1.56 0.02 3.79
O 3.32 -0.41 2.60
C -0.05 0.09 1.62
C -0.81 0.13 0.46
H -3.05 -0.21 -1.24
H -2.49 1.45 -1.42
H -2.95 0.51 -2.85
H 1.60 -0.47 -1.83
H 2.99 -0.53 0.24
H -0.49 0.24 2.60
H -1.87 0.32 0.55

Angles: C1–C2–S3 120°, C1–C2–C4 117°, S3–C2–C4 123°, C2–C4–C5 121°, C2–C4–C12 120°, C5–C4–C12 119°, C4–C5–C6 121°, C5–C6–C7 119°, C6–C7–N8 119°, C6–C7–C11 122°, N8–C7–C11 119°, C7–N8–O9 117°, C7–N8–O10 117°, O9–N8–O10 125°, C7–C11–C12 118°, C4–C12–C11 121°